# Bond dissociation enthalpies (computed, isolated molecules, 298.15 K, some bonds left out, ±0.6 kcal/mol)

## O=C1CC(c2ccccc2)CN1c1ccccc1

bond: radicals formed, bond dissociation enthalpy (kcal/mol)
- C-H: O=C1CC(c2ccccc2)CN1c1cc[c]cc1 + [H] (hydrogen atom), 113.3
- C-H: O=C1CC(c2cc[c]cc2)CN1c1ccccc1 + [H] (hydrogen atom), 113.1
- C-H: O=C1CC(c2c[c]ccc2)CN1c1ccccc1 + [H] (hydrogen atom), 112.7
- C-H: O=C1CC(c2ccccc2)CN1c1c[c]ccc1 + [H] (hydrogen atom), 112.5
- C-H: O=C1CC(c2ccccc2)CN1c1[c]cccc1 + [H] (hydrogen atom), 112.1
- C-H: O=C1CC(c2[c]cccc2)CN1c1ccccc1 + [H] (hydrogen atom), 111.9
- C-N: O=C1CC(c2ccccc2)C[N]1 + [c]1ccccc1 (phenyl radical), 108.8
- C-C: O=C1C[CH]CN1c1ccccc1 + [c]1ccccc1 (phenyl radical), 100.9
- C-H: O=C1[CH]C(c2ccccc2)CN1c1ccccc1 + [H] (hydrogen atom), 94.6
- C-H: O=C1CC(c2ccccc2)[CH]N1c1ccccc1 + [H] (hydrogen atom), 93.1
- C-H: O=C1C[C](c2ccccc2)CN1c1ccccc1 + [H] (hydrogen atom), 85.0

## CC(=O)Oc1ccc(Cc2ccccc2)s1

- C-H: CC(=O)Oc1[c]cc(Cc2ccccc2)s1 + [H] (hydrogen atom), 116.1
- C-H: CC(=O)Oc1c[c]c(Cc2ccccc2)s1 + [H] (hydrogen atom), 115.0
- C-H: CC(=O)Oc1ccc(Cc2cc[c]cc2)s1 + [H] (hydrogen atom), 112.9
- C-H: CC(=O)Oc1ccc(Cc2c[c]ccc2)s1 + [H] (hydrogen atom), 112.5
- C-H: CC(=O)Oc1ccc(Cc2[c]cccc2)s1 + [H] (hydrogen atom), 112.1
- C-O: CC([O])=O + [c]1ccc(Cc2ccccc2)s1, 99.5
- C-H: [CH2]C(=O)Oc1ccc(Cc2ccccc2)s1 + [H] (hydrogen atom), 98.1
- C-C: CC(=O)Oc1cc[c]s1 + [CH2]c1ccccc1 (benzyl radical), 95.6
- C-C: [CH3] (methyl radical) + O=[C]Oc1ccc(Cc2ccccc2)s1, 93.3
- C-C: [CH2]c1ccc(OC(C)=O)s1 + [c]1ccccc1 (phenyl radical), 87.4
- C-H: CC(=O)Oc1ccc([CH]c2ccccc2)s1 + [H] (hydrogen atom), 78.6
- C-O: C[C]=O (acetyl radical) + [O]c1ccc(Cc2ccccc2)s1, 58.1

## O=C(O)CNc1ccc(C(F)(F)F)cc1

- C-F: O=C(O)CNc1ccc([C](F)F)cc1 + [F] (fluorine atom), 120.0
- C-H: O=C(O)CNc1c[c]c(C(F)(F)F)cc1 + [H] (hydrogen atom), 113.9
- C-H: O=C(O)CNc1[c]cc(C(F)(F)F)cc1 + [H] (hydrogen atom), 113.3
- C-C: O=C(O)CNc1cc[c]cc1 + F[C](F)F, 112.8
- C-O: O=[C]CNc1ccc(C(F)(F)F)cc1 + [OH] (hydroxyl radical), 110.2
- C-N: [NH]CC(=O)O + FC(F)(F)c1cc[c]cc1, 102.3
- N-H: O=C(O)C[N]c1ccc(C(F)(F)F)cc1 + [H] (hydrogen atom), 91.0
- C-C: O=[C]O + [CH2]Nc1ccc(C(F)(F)F)cc1, 83.9
- C-H: O=C(O)[CH]Nc1ccc(C(F)(F)F)cc1 + [H] (hydrogen atom), 79.6
- C-N: [CH2]C(=O)O + [NH]c1ccc(C(F)(F)F)cc1, 71.3